**Acidities, calculated (gas phase, 298.15 K, from a machine-learned potential, ±2 kJ/mol)**

C#CCC(O)=CC(=O)CC(C)(C)C:

{"ion_formed": "C#CCC([O-])=CC(=O)CC(C)(C)C", "atom": "O", "deprotonation_enthalpy_kj_per_mol": 1418.5}
{"ion_formed": "C#CCC(O)=CC(=O)[CH-]C(C)(C)C", "atom": "C", "deprotonation_enthalpy_kj_per_mol": 1474.3}
{"ion_formed": "[C-]#CCC(O)=CC(=O)CC(C)(C)C", "atom": "C", "deprotonation_enthalpy_kj_per_mol": 1539.6}

CS(=O)(=O)COC(=O)C(N)F:

{"ion_formed": "CS(=O)(=O)COC(=O)[C-](N)F", "atom": "C", "deprotonation_enthalpy_kj_per_mol": 1490.4}
{"ion_formed": "[CH2-]S(=O)(=O)COC(=O)C(N)F", "atom": "C", "deprotonation_enthalpy_kj_per_mol": 1495.3}
{"ion_formed": "CS(=O)(=O)[CH-]OC(=O)C(N)F", "atom": "C", "deprotonation_enthalpy_kj_per_mol": 1496.2}

COC(=O)c1ccc2c(C#N)c[nH]c2c1:

{"ion_formed": "COC(=O)c1ccc2c(C#N)c[n-]c2c1", "atom": "N", "deprotonation_enthalpy_kj_per_mol": 1363.8}

CC(C)c1[nH]ccc1Cl:

{"ion_formed": "CC(C)c1[n-]ccc1Cl", "atom": "N", "deprotonation_enthalpy_kj_per_mol": 1458.0}

O=[N+]([O-])C1CCc2c(ccc3nnccc23)C1:

{"ion_formed": "O=[N+]([O-])[C-]1CCc2c(ccc3nnccc23)C1", "atom": "C", "deprotonation_enthalpy_kj_per_mol": 1447.5}

NCC(=O)c1cccc(O)c1:

{"ion_formed": "NCC(=O)c1cccc([O-])c1", "atom": "O", "deprotonation_enthalpy_kj_per_mol": 1425.0}
{"ion_formed": "N[CH-]C(=O)c1cccc(O)c1", "atom": "C", "deprotonation_enthalpy_kj_per_mol": 1494.5}
{"ion_formed": "[NH-]CC(=O)c1cccc(O)c1", "atom": "N", "deprotonation_enthalpy_kj_per_mol": 1581.8}

C=C(Oc1nccc(O)c1Cl)C(=O)O:

{"ion_formed": "C=C(Oc1nccc([O-])c1Cl)C(=O)O", "atom": "O", "deprotonation_enthalpy_kj_per_mol": 1346.5}
{"ion_formed": "C=C(Oc1nccc(O)c1Cl)C(=O)[O-]", "atom": "O", "deprotonation_enthalpy_kj_per_mol": 1401.0}